Computed heats of reaction (isolated molecules, 298.15 K, ±0.8 kcal/mol)

reaction	reaction enthalpy (kcal/mol)	Gibbs energy of reaction (kcal/mol)	log10 K
C=CC=C(SC)C(=O)OC(C)=O + water, O ⇌ C=CC=C(SC)C(=O)O + acetic acid, CC(=O)O	-10.3	-11.8	8.7
C=CC=C(SC)C(=O)OC(C)=O + hydrogen chloride, Cl ⇌ CSC(=CCCCl)C(=O)OC(C)=O	-10.6	-0.2	0.2
C=CC=C([SiH3])C(=O)c1ccc(C)cc1 + hydrogen cyanide, C#N ⇌ C=CC=C([SiH3])C(O)(C#N)c1ccc(C)cc1	-5.0	6.3	-4.6
C=CC=C([SiH3])C(=O)c1ccc(C)cc1 + water, O ⇌ Cc1ccc(C(=O)C([SiH3])=CC(C)O)cc1	-7.3	4.0	-2.9